Interaction energies, computed (gas phase, molecules kept rigid in the shapes that they have in contact, zero with the same shapes far apart, ±0.1 kcal/mol):

C[C@@H](Br)B(O)O and Nc1ccccc1, H···N

| distance (Å) | interaction energy (kcal/mol) |
| --- | --- |
| 1.56 | -4.8 |
| 1.76 | -10.3 |
| 1.96 | -11.5 |
| 2.16 | -10.8 |
| 2.36 | -9.5 |
| 2.66 | -7.4 |
| 2.96 | -5.6 |
| 3.46 | -3.6 |
| 3.96 | -2.4 |
| 4.96 | -1.2 |
| 5.96 | -0.7 |
| 7.96 | -0.3 |

C=C=CC1CC1 and C#N, C···C

| distance (Å) | interaction energy (kcal/mol) |
| --- | --- |
| 3.08 | -2.1 |
| 3.28 | -3.6 |
| 3.48 | -3.9 |
| 3.68 | -3.7 |
| 3.88 | -3.3 |
| 4.18 | -2.6 |
| 4.48 | -2.0 |
| 4.98 | -1.2 |
| 5.48 | -0.8 |
| 6.48 | -0.3 |
| 7.48 | -0.2 |
| 9.48 | -0.1 |

O=C=CCO and CS, H···S

| distance (Å) | interaction energy (kcal/mol) |
| --- | --- |
| 2.05 | -3.1 |
| 2.25 | -5.4 |
| 2.45 | -5.9 |
| 2.65 | -5.6 |
| 2.85 | -5.0 |
| 3.15 | -3.9 |
| 3.45 | -3.0 |
| 3.95 | -1.8 |
| 4.45 | -1.1 |
| 5.45 | -0.4 |
| 6.45 | -0.2 |
| 8.45 | 0.0 |

CCC(=O)OC and CC, C···C

| distance (Å) | interaction energy (kcal/mol) |
| --- | --- |
| 3.00 | -0.9 |
| 3.20 | -2.3 |
| 3.40 | -2.6 |
| 3.60 | -2.5 |
| 3.80 | -2.1 |
| 4.10 | -1.6 |
| 4.40 | -1.1 |
| 4.90 | -0.6 |
| 5.40 | -0.3 |
| 6.40 | -0.1 |
| 7.40 | -0.1 |
| 9.40 | 0.0 |

N=C(O)CO and Cl, N···Cl

| distance (Å) | interaction energy (kcal/mol) |
| --- | --- |
| 2.92 | -2.7 |
| 3.12 | -5.2 |
| 3.32 | -5.7 |
| 3.52 | -5.4 |
| 3.72 | -4.7 |
| 4.02 | -3.5 |
| 4.32 | -2.5 |
| 4.82 | -1.3 |
| 5.32 | -0.6 |
| 6.32 | -0.1 |
| 7.32 | 0.0 |
| 9.32 | 0.0 |

C=COCC=O and CS, C···S

| distance (Å) | interaction energy (kcal/mol) |
| --- | --- |
| 3.18 | -2.6 |
| 3.38 | -4.8 |
| 3.58 | -5.3 |
| 3.78 | -5.0 |
| 3.98 | -4.4 |
| 4.28 | -3.4 |
| 4.58 | -2.6 |
| 5.08 | -1.6 |
| 5.58 | -1.0 |
| 6.58 | -0.4 |
| 7.58 | -0.2 |
| 9.58 | -0.1 |